**Calculated enthalpies of isomers of C11H18N2OSi (gas phase, 298.15 K, from a machine-learned potential, ±3 kJ/mol)**

isomer	relative enthalpy (kJ/mol)
C[Si](C)(C)COC(=N)Cc1ccncc1	222
CNC(=O)c1cncc([Si](C)(C)C)c1C	139
Cc1ccc(NC(=O)N[Si](C)(C)C)cc1	0